Bond dissociation enthalpies (calculated, gas phase, 298.15 K, some bonds left out, ±0.02 eV):

**C=CS(=O)(=O)CCCO**

bond: radicals formed; bond dissociation enthalpy (eV)
C-H: C=[C]S(=O)(=O)CCCO + hydrogen atom, [H]; 4.836
C-H: [CH]=CS(=O)(=O)CCCO + hydrogen atom, [H]; 4.819
O-H: C=CS(=O)(=O)CCC[O] + hydrogen atom, [H]; 4.631
C-H: C=CS(=O)(=O)[CH]CCO + hydrogen atom, [H]; 4.324
C-H: C=CS(=O)(=O)C[CH]CO + hydrogen atom, [H]; 4.226
C-O: [CH2]CCS(=O)(=O)C=C + hydroxyl radical, [OH]; 4.175
C-C: [CH2]S(=O)(=O)C=C + [CH2]CO; 4.107
C-H: C=CS(=O)(=O)CC[CH]O + hydrogen atom, [H]; 4.088
C-C: [CH2]CS(=O)(=O)C=C + [CH2]O; 3.813
C-S: vinyl radical, [CH]=C + O=[S](=O)CCCO; 3.457
C-S: C=C[S](=O)=O + [CH2]CCO; 3.219

**NC(=O)c1ccncc1**

C-H: NC(=O)c1[c]cncc1 + hydrogen atom, [H]; 4.830
N-H: [NH]C(=O)c1ccncc1 + hydrogen atom, [H]; 4.820
C-H: NC(=O)c1c[c]ncc1 + hydrogen atom, [H]; 4.662
C-N: amino radical, [NH2] + O=[C]c1ccncc1; 4.305
C-C: N[C]=O + [c]1ccncc1; 4.282

**COCC(=O)N(C)CN**

N-H: COCC(=O)N(C)C[NH] + hydrogen atom, [H]; 4.405
C-H: [CH2]OCC(=O)N(C)CN + hydrogen atom, [H]; 4.191
C-H: [CH2]N(CN)C(=O)COC + hydrogen atom, [H]; 4.057
C-H: COCC(=O)N(C)[CH]N + hydrogen atom, [H]; 4.035
C-N: COC[C]=O + C[N]CN; 3.934
C-N: COCC(=O)[N]CN + methyl radical, [CH3]; 3.928
C-N: C[N]C(=O)COC + [CH2]N; 3.751
C-O: methyl radical, [CH3] + CN(CN)C(=O)C[O]; 3.612
C-N: [CH2]N(C)C(=O)COC + amino radical, [NH2]; 3.554
C-O: methoxy radical, C[O] + [CH2]C(=O)N(C)CN; 3.516
C-C: [CH2]OC + CN([C]=O)CN; 3.510